Calculated conformers (gas phase, atoms numbered as in the SMILES, hydrogens last, machine-learned potential, ±0.1 kcal/mol)

CC(=O)CCOC(=O)/C=C\CCl

conformer: shape | energy above the lowest (kcal/mol)
1: C1-C2-C4-C5 -164°; C2-C4-C5-O6 65°; C4-C5-O6-C7 -180°; C5-O6-C7-O8 -6°; O6-C7-C9-C10 -31° | 0.00
2: C1-C2-C4-C5 -177°; C2-C4-C5-O6 -176°; C4-C5-O6-C7 -79°; C5-O6-C7-O8 0°; O6-C7-C9-C10 -171° | 0.04
3: C1-C2-C4-C5 161°; C2-C4-C5-O6 -68°; C4-C5-O6-C7 -80°; C5-O6-C7-O8 0°; O6-C7-C9-C10 -171° | 0.25
4: C1-C2-C4-C5 160°; C2-C4-C5-O6 -69°; C4-C5-O6-C7 180°; C5-O6-C7-O8 2°; O6-C7-C9-C10 -168° | 0.39
5: C1-C2-C4-C5 179°; C2-C4-C5-O6 179°; C4-C5-O6-C7 178°; C5-O6-C7-O8 0°; O6-C7-C9-C10 169° | 0.76

CC(=O)CCOC(=O)/C=C\O

1: C1-C2-C4-C5 160°; C2-C4-C5-O6 -68°; C4-C5-O6-C7 -81°; C5-O6-C7-O8 0°; O6-C7-C9-C10 180°; hydrogen bond O11-H···O8 1.75 Å | 0.00
2: C1-C2-C4-C5 -163°; C2-C4-C5-O6 70°; C4-C5-O6-C7 -178°; C5-O6-C7-O8 -3°; O6-C7-C9-C10 180°; hydrogen bond O11-H···O8 1.75 Å | 0.15
3: C1-C2-C4-C5 180°; C2-C4-C5-O6 -180°; C4-C5-O6-C7 -180°; C5-O6-C7-O8 0°; O6-C7-C9-C10 180°; hydrogen bond O11-H···O8 1.75 Å | 0.36
4: C1-C2-C4-C5 43°; C2-C4-C5-O6 58°; C4-C5-O6-C7 -178°; C5-O6-C7-O8 0°; O6-C7-C9-C10 -180°; hydrogen bond O11-H···O8 1.76 Å | 0.88
5: C1-C2-C4-C5 -101°; C2-C4-C5-O6 179°; C4-C5-O6-C7 -81°; C5-O6-C7-O8 -1°; O6-C7-C9-C10 -180°; hydrogen bond O11-H···O8 1.76 Å | 1.01

CC(=O)CCOC(=O)/C=C/[SiH3]

1: C1-C2-C4-C5 176°; C2-C4-C5-O6 175°; C4-C5-O6-C7 78°; C5-O6-C7-O8 -1°; O6-C7-C9-C10 178° | 0.00
2: C1-C2-C4-C5 160°; C2-C4-C5-O6 -69°; C4-C5-O6-C7 -81°; C5-O6-C7-O8 0°; O6-C7-C9-C10 178° | 0.23
3: C1-C2-C4-C5 -162°; C2-C4-C5-O6 70°; C4-C5-O6-C7 -178°; C5-O6-C7-O8 -2°; O6-C7-C9-C10 179° | 0.43
4: C1-C2-C4-C5 175°; C2-C4-C5-O6 174°; C4-C5-O6-C7 79°; C5-O6-C7-O8 -1°; O6-C7-C9-C10 1° | 0.63
5: C1-C2-C4-C5 -180°; C2-C4-C5-O6 180°; C4-C5-O6-C7 -179°; C5-O6-C7-O8 0°; O6-C7-C9-C10 180° | 0.71

CC(=O)CCOC(=O)/C=C/c1ccc(C#N)cc1

1: C1-C2-C4-C5 -171°; C2-C4-C5-O6 -175°; C4-C5-O6-C7 -79°; C5-O6-C7-O8 0°; O6-C7-C9-C10 -178° | 0.00
2: C1-C2-C4-C5 -160°; C2-C4-C5-O6 70°; C4-C5-O6-C7 81°; C5-O6-C7-O8 -1°; O6-C7-C9-C10 -179° | 0.14
3: C1-C2-C4-C5 158°; C2-C4-C5-O6 -70°; C4-C5-O6-C7 -179°; C5-O6-C7-O8 1°; O6-C7-C9-C10 -178° | 0.39
4: C1-C2-C4-C5 165°; C2-C4-C5-O6 -67°; C4-C5-O6-C7 -80°; C5-O6-C7-O8 0°; O6-C7-C9-C10 -3° | 0.49
5: C1-C2-C4-C5 -178°; C2-C4-C5-O6 -180°; C4-C5-O6-C7 -179°; C5-O6-C7-O8 0°; O6-C7-C9-C10 -179° | 0.70

CC(=O)CCOC(=O)/C=C\c1ccc(C#N)cc1

1: C1-C2-C4-C5 160°; C2-C4-C5-O6 -72°; C4-C5-O6-C7 177°; C5-O6-C7-O8 1°; O6-C7-C9-C10 25° | 0.00
2: C1-C2-C4-C5 -150°; C2-C4-C5-O6 67°; C4-C5-O6-C7 174°; C5-O6-C7-O8 0°; O6-C7-C9-C10 19° | 1.87
3: C1-C2-C4-C5 -145°; C2-C4-C5-O6 66°; C4-C5-O6-C7 175°; C5-O6-C7-O8 0°; O6-C7-C9-C10 19° | 1.89
4: C1-C2-C4-C5 -174°; C2-C4-C5-O6 -175°; C4-C5-O6-C7 -79°; C5-O6-C7-O8 1°; O6-C7-C9-C10 180° | 2.26
5: C1-C2-C4-C5 175°; C2-C4-C5-O6 173°; C4-C5-O6-C7 79°; C5-O6-C7-O8 -1°; O6-C7-C9-C10 176° | 2.27

CC(=O)CCOC(=O)/C=C/c1ccncc1

1: C1-C2-C4-C5 177°; C2-C4-C5-O6 174°; C4-C5-O6-C7 79°; C5-O6-C7-O8 -1°; O6-C7-C9-C10 -179° | 0.00
2: C1-C2-C4-C5 -172°; C2-C4-C5-O6 -174°; C4-C5-O6-C7 -78°; C5-O6-C7-O8 1°; O6-C7-C9-C10 -178° | 0.00
3: C1-C2-C4-C5 159°; C2-C4-C5-O6 -69°; C4-C5-O6-C7 -81°; C5-O6-C7-O8 1°; O6-C7-C9-C10 179° | 0.18
4: C1-C2-C4-C5 163°; C2-C4-C5-O6 -70°; C4-C5-O6-C7 179°; C5-O6-C7-O8 2°; O6-C7-C9-C10 -180° | 0.42
5: C1-C2-C4-C5 -158°; C2-C4-C5-O6 70°; C4-C5-O6-C7 179°; C5-O6-C7-O8 -1°; O6-C7-C9-C10 177° | 0.45